## Geometry and vibrations (computed, isolated molecules, Å, at the energy minimum)

### COc1ccc([C@H]2C[C@@H]2c2ccc(F)cc2)cc1, C16H15FO

33
COc1ccc([C@H]2C[C@@H]2c2ccc(F)cc2)cc1
H -4.622 2.189 -2.414
H -3.181 -0.338 1.583
C 2.770 -1.788 -0.233
C -1.147 1.157 0.497
O 4.974 -0.845 -0.666
C 1.954 0.766 0.494
C 3.674 -0.733 -0.280
F -6.435 0.719 -1.304
C -0.383 -0.070 0.961
C -0.764 1.002 1.941
H -0.554 1.860 -0.075
C 5.418 -2.131 -1.049
C 1.458 -1.548 0.179
H -5.507 -0.518 0.761
H 3.974 1.356 0.046
C 1.025 -0.280 0.547
H 1.660 1.770 0.774
H 0.027 1.630 2.324
C -4.288 1.645 -1.543
H 0.762 -2.376 0.211
C -5.168 0.826 -0.863
C -4.788 0.111 0.258
C -2.555 1.039 0.049
H 6.461 -2.018 -1.324
C -2.981 1.744 -1.077
H 3.063 -2.789 -0.508
C -3.479 0.224 0.707
H -1.557 0.786 2.643
H 4.854 -2.505 -1.905
H 5.334 -2.840 -0.223
H -2.281 2.382 -1.600
C 3.257 0.548 0.087
H -0.975 -0.975 1.001

Vibrational wavenumbers, cm⁻¹: 25, 45, 46, 61, 98, 142, 163, 169, 237, 252, 288, 319, 378, 397, 411, 423, 423, 440, 461, 515, 529, 549, 565, 644, 647, 707, 719, 731, 746, 819, 826, 827, 836, 843, 845, 893, 915, 944, 953, 971, 972, 977, 1009, 1030, 1033, 1062, 1084, 1104, 1111, 1123, 1138, 1179, 1183, 1196, 1199, 1214, 1237, 1254, 1267, 1287, 1310, 1323, 1332, 1339, 1376, 1428, 1452, 1461, 1480, 1506, 1506, 1518, 1555, 1561, 1628, 1642, 1661, 1668, 3020, 3087, 3138, 3154, 3156, 3160, 3172, 3174, 3178, 3182, 3204, 3213, 3215, 3219, 3230
Zero-point energy: 168.3 kcal/mol
Entropy at 298.15 K (vibrations below 60 cm^-1 counted as 60): 523.6 J/(mol K)
Rotational constants (GHz): 1.315, 0.139, 0.137

### COc1ccc([C@H]2C[C@H]2c2ccccc2)cc1, C16H16O

33
COc1ccc([C@H]2C[C@H]2c2ccccc2)cc1
H -1.146 -0.654 2.702
H 3.950 2.644 0.847
H 3.951 0.399 -0.163
H 1.558 -1.914 -3.415
C -1.277 -0.860 1.651
C 0.863 2.667 -0.538
H -0.007 1.068 -1.652
H -0.009 3.297 -0.645
H -3.644 -0.975 -0.761
H 0.403 -0.563 -3.025
C -0.168 -1.196 0.877
C -2.662 -1.041 -0.313
H 1.961 4.108 0.619
H 3.025 -1.234 -1.543
C 1.968 3.123 0.173
C -2.531 -0.782 1.051
C 2.029 -0.811 -1.542
C 1.978 0.563 -0.984
C 3.082 1.035 -0.270
C 3.082 2.302 0.302
H 1.279 -2.835 -1.123
C 1.131 -1.272 -2.659
C 0.868 1.402 -1.113
C -0.281 -1.458 -0.484
H 0.808 -1.233 1.343
C 0.921 -1.826 -1.283
H -2.920 0.668 3.275
C -1.548 -1.375 -1.065
H -3.186 -1.056 3.633
H -4.573 0.035 3.432
H -1.661 -1.573 -2.123
C -3.569 -0.190 3.090
O -3.679 -0.461 1.708

Vibrational wavenumbers, cm⁻¹: 26, 35, 46, 84, 116, 127, 193, 209, 260, 268, 319, 365, 371, 412, 423, 450, 465, 520, 528, 560, 620, 629, 647, 690, 708, 743, 751, 780, 816, 825, 845, 848, 854, 909, 938, 948, 954, 977, 983, 1001, 1017, 1030, 1044, 1052, 1068, 1082, 1097, 1108, 1126, 1134, 1172, 1183, 1189, 1194, 1205, 1212, 1228, 1260, 1286, 1325, 1327, 1333, 1358, 1401, 1420, 1445, 1480, 1482, 1504, 1506, 1518, 1539, 1558, 1625, 1629, 1654, 1664, 3020, 3088, 3141, 3143, 3156, 3162, 3169, 3177, 3177, 3180, 3189, 3198, 3204, 3207, 3219, 3233
Zero-point energy: 173.5 kcal/mol
Entropy at 298.15 K (vibrations below 60 cm^-1 counted as 60): 502.1 J/(mol K)
Rotational constants (GHz): 0.733, 0.323, 0.257

### CP(C)[C@H]1C[C@H]1Br, C5H10BrP

17
CP(C)[C@H]1C[C@H]1Br
H -0.283 -1.542 -2.078
C 0.269 -1.809 -1.187
H -1.663 0.106 1.731
H 2.365 -1.615 -0.480
H 0.211 -2.846 -0.892
H -0.093 2.843 0.901
H -2.592 1.337 0.853
C 0.416 1.887 0.783
C -1.981 0.442 0.742
H -2.596 -0.332 0.284
H 0.425 -1.090 0.913
H 0.542 1.430 1.766
C 1.550 -1.091 -0.952
Br 2.227 0.125 -2.267
C 0.359 -0.740 -0.113
P -0.553 0.819 -0.353
H 1.396 2.075 0.348

Vibrational wavenumbers, cm⁻¹: 50, 94, 151, 194, 207, 212, 252, 285, 364, 431, 579, 655, 694, 728, 823, 840, 873, 902, 918, 966, 973, 1024, 1071, 1115, 1124, 1207, 1289, 1315, 1318, 1331, 1467, 1468, 1477, 1480, 1482, 3024, 3026, 3112, 3113, 3115, 3128, 3128, 3139, 3210, 3234
Zero-point energy: 86.6 kcal/mol
Entropy at 298.15 K (vibrations below 60 cm^-1 counted as 60): 402.9 J/(mol K)
Rotational constants (GHz): 2.697, 0.816, 0.696

### CP(C)[C@H]1C[C@@H]1Br, C5H10BrP

17
CP(C)[C@H]1C[C@@H]1Br
H 0.343 1.584 -1.713
C -1.815 -1.040 0.260
C -0.403 -0.683 -0.088
H 0.473 2.937 -0.571
H 2.274 0.227 -0.691
H -0.092 -0.945 -1.094
H -2.376 -0.388 0.911
Br -2.935 -1.793 -1.091
H 2.656 1.379 0.603
C -0.022 1.986 -0.766
H -0.561 -2.845 0.416
C -0.707 -1.856 0.824
C 2.073 0.496 0.347
P 0.291 0.836 0.630
H -0.502 -1.747 1.880
H -1.092 2.173 -0.849
H 2.394 -0.320 0.993

Vibrational wavenumbers, cm⁻¹: 50, 85, 146, 192, 196, 235, 246, 278, 314, 377, 615, 676, 707, 730, 823, 861, 895, 906, 922, 967, 971, 1012, 1072, 1108, 1118, 1226, 1237, 1317, 1329, 1337, 1466, 1468, 1477, 1479, 1480, 3026, 3028, 3114, 3116, 3127, 3129, 3133, 3141, 3202, 3238
Zero-point energy: 86.6 kcal/mol
Entropy at 298.15 K (vibrations below 60 cm^-1 counted as 60): 406.7 J/(mol K)
Rotational constants (GHz): 3.405, 0.601, 0.547